**Enthalpies of isomers (calculated, gas phase, 298.15 K)**

**C15H12Cl2 (±0.3 kcal/mol)**

| isomer | enthalpy above the lowest of these (kcal/mol) |
| --- | --- |
| ClC/C=C/c1cccc(-c2ccc(Cl)cc2)c1 | 0.0 |
| ClC/C=C\c1cccc(-c2ccc(Cl)cc2)c1 | 0.8 |

**C12H21ClN4O2S (±0.3 kcal/mol)**

| isomer | enthalpy above the lowest of these (kcal/mol) |
| --- | --- |
| N[C@@H]1CCC[C@@](Cl)(COC=O)[C@@H]1/N=N/[C@@H]1CNCSC1 | 0.0 |
| N[C@@H]1CCC[C@@](Cl)(COC=O)[C@@H]1/N=N/[C@H]1CNCSC1 | 1.8 |
| N[C@@H]1CCC[C@@](Cl)(COC=O)[C@H]1/N=N/[C@H]1CNCSC1 | 1.9 |

**C7H4BN3O3S (±0.2 kcal/mol)**

| isomer | enthalpy above the lowest of these (kcal/mol) |
| --- | --- |
| N#C[C@@]1(C#Cc2nncs2)O[C@@H]1B(O)O | 0.0 |
| N#C[C@@]1(C#Cc2nncs2)O[C@H]1B(O)O | 0.8 |

**C12H11NO3 (±0.7 kcal/mol)**

| isomer | enthalpy above the lowest of these (kcal/mol) |
| --- | --- |
| CC(=O)Nc1cc2ccc(C(C)=O)cc2o1 | 0.0 |
| COC(=O)c1ccc2ccc(CO)nc2c1 | 0.2 |
| CC(=O)Oc1ccc2ccc(CO)cc2n1 | 0.4 |
| COC(=O)c1ccc2ccc(OC)nc2c1 | 1.2 |
| COc1ccc2ccc(OC(C)=O)cc2n1 | 1.5 |
| CC(=O)Nc1ccc2cc(C(C)=O)oc2c1 | 1.8 |

**C7H9F3O (±0.2 kcal/mol)**

| isomer | enthalpy above the lowest of these (kcal/mol) |
| --- | --- |
| CC(=O)C[C@@H]1C[C@H]1C(F)(F)F | 0.0 |
| CC(=O)C[C@@H]1C[C@@H]1C(F)(F)F | 1.2 |

**C17H15N3 (±0.3 kcal/mol)**

| isomer | enthalpy above the lowest of these (kcal/mol) |
| --- | --- |
| C#Cc1nc(C=C)nc(CC)c1/C=C/c1ccccn1 | 0.0 |
| C#Cc1nc(C=C)nc(CC)c1/C=C\c1ccccn1 | 1.7 |

**C12H12FNO2 (±0.3 kcal/mol)**

| isomer | enthalpy above the lowest of these (kcal/mol) |
| --- | --- |
| C=C[C@@H](O/C=C/C(N)=O)c1ccc(F)cc1 | 0.0 |
| C=C[C@@H](O/C=C\C(N)=O)c1ccc(F)cc1 | 0.9 |

**C8H7F2NO2 (±0.6 kcal/mol)**

| isomer | enthalpy above the lowest of these (kcal/mol) |
| --- | --- |
| O=C(O)Cc1ncccc1C(F)F | 0.0 |
| CC(=O)Oc1cccnc1C(F)F | 11.1 |
| O=Cc1cnc(C(F)F)cc1CO | 23.5 |
| CC#C[C@@H]1C(=O)NC(=O)[C@H]1C(F)F | 26.6 |